Conformers of Fc1cccc(/C=C\c2ccco2)c1 (calculated, isolated molecules, atoms numbered as in the SMILES, hydrogens last, ±0.1 kcal/mol)

conformer,shape,ΔE (kcal/mol)
1,C5-C6-C7-C8 50°; C7-C8-C9-C10 13°,0.00
2,C5-C6-C7-C8 -54°; C7-C8-C9-C10 -11°,0.01
3,C5-C6-C7-C8 -142°; C7-C8-C9-C10 -174°,0.17
4,C5-C6-C7-C8 8°; C7-C8-C9-C10 98°,3.02